A distorted molecule, calculated positions (Å) and forces (kcal/mol/Å, ±0.2). Atoms in the order of the SMILES, hydrogens last

# C[Si](C)(C)/C=C/C=C/C=C\CC#N

Energy above the relaxed shape: 8.7 kcal/mol

atom,x (Å),y (Å),z (Å),Fx (kcal/mol/Å),Fy (kcal/mol/Å),Fz (kcal/mol/Å)
C1,0.827,1.490,2.848,10.9,17.9,20.6
Si2,1.711,2.150,1.361,5.5,10.2,-12.7
C3,3.580,1.945,1.599,-14.6,39.1,-40.7
C4,1.280,4.008,1.112,17.9,-29.9,-11.4
C5,1.177,1.194,-0.178,-0.4,-0.8,18.9
C6,0.280,0.174,-0.143,34.4,23.7,-60.8
C7,-0.118,-0.575,-1.335,29.1,46.0,-3.7
C8,-1.026,-1.526,-1.307,-27.7,-47.4,2.5
C9,-1.390,-2.297,-2.497,-16.6,-1.2,9.7
C10,-2.303,-3.301,-2.574,32.5,27.0,11.2
C11,-3.020,-3.915,-1.421,-15.0,30.4,1.7
C12,-4.469,-3.785,-1.585,-13.0,-2.3,-5.4
N13,-5.610,-3.688,-1.765,7.9,-0.2,2.6
H14,1.167,2.049,3.758,-6.6,-10.2,-16.4
H15,1.029,0.446,3.022,2.5,-10.3,1.1
H16,-0.238,1.622,2.767,-11.5,1.3,-0.1
H17,3.850,0.949,1.772,9.3,-34.2,8.1
H18,3.919,2.578,2.398,5.4,5.4,10.8
H19,4.103,2.285,0.663,-9.5,-6.8,18.9
H20,1.639,4.553,1.982,-3.5,6.0,-1.6
H21,0.202,4.076,0.990,-0.3,6.9,1.1
H22,1.794,4.359,0.191,-9.3,-0.4,14.7
H23,1.664,1.476,-1.110,-5.8,-4.7,-3.7
H24,-0.141,-0.102,0.754,-23.0,-14.5,44.6
H25,0.321,-0.229,-2.296,-5.3,-10.1,15.8
H26,-1.470,-1.804,-0.337,4.7,4.0,-12.1
H27,-0.895,-1.965,-3.406,-3.4,-3.6,-0.2
H28,-2.469,-3.709,-3.531,-7.1,-13.0,-20.2
H29,-2.794,-4.942,-1.322,7.5,-27.1,2.8
H30,-2.779,-3.413,-0.491,4.9,-0.9,3.7